Computed conformers (isolated molecules, atoms numbered as in the SMILES, hydrogens last, ±0.1 kcal/mol):

O=Cn1nnnc1S(=O)(=O)NB(O)O

| conformer | shape | energy above the lowest (kcal/mol) |
| --- | --- | --- |
| 1 | O1-C2-N3-N4 0°; N6-C7-S8-O9 -126°; C7-S8-N11-B12 83°; S8-N11-B12-O13 -168°; N11-B12-O13-H17 -178°; hydrogen bond O14-H···O10 2.02 Å | 0.00 |
| 2 | O1-C2-N3-N4 -178°; N6-C7-S8-O9 111°; C7-S8-N11-B12 -65°; S8-N11-B12-O13 -10°; N11-B12-O13-H17 179° | 5.03 |
| 3 | O1-C2-N3-N4 -2°; N6-C7-S8-O9 82°; C7-S8-N11-B12 -61°; S8-N11-B12-O13 178°; N11-B12-O13-H17 2° | 5.08 |
| 4 | O1-C2-N3-N4 0°; N6-C7-S8-O9 105°; C7-S8-N11-B12 -63°; S8-N11-B12-O13 172°; N11-B12-O13-H17 -179° | 5.31 |

O=Cn1nnnc1S(=O)(=O)NC(CO)CO

| conformer | shape | energy above the lowest (kcal/mol) |
| --- | --- | --- |
| 1 | O1-C2-N3-N4 -178°; N6-C7-S8-O9 -115°; C7-S8-N11-C12 91°; S8-N11-C12-C13 163°; N11-C12-C13-O14 51°; hydrogen bond O14-H···O16 2.01 Å; hydrogen bond O16-H···N6 1.99 Å | 0.00 |
| 2 | O1-C2-N3-N4 -169°; N6-C7-S8-O9 9°; C7-S8-N11-C12 -79°; S8-N11-C12-C13 101°; N11-C12-C13-O14 -57°; hydrogen bond N11-H···O1 2.20 Å | 3.77 |
| 3 | O1-C2-N3-N4 168°; N6-C7-S8-O9 122°; C7-S8-N11-C12 77°; S8-N11-C12-C13 -102°; N11-C12-C13-O14 58°; hydrogen bond N11-H···O1 2.10 Å | 4.51 |
| 4 | O1-C2-N3-N4 -168°; N6-C7-S8-O9 6°; C7-S8-N11-C12 -72°; S8-N11-C12-C13 -123°; N11-C12-C13-O14 176°; hydrogen bond N11-H···O1 2.13 Å | 4.67 |
| 5 | O1-C2-N3-N4 170°; N6-C7-S8-O9 125°; C7-S8-N11-C12 72°; S8-N11-C12-C13 -122°; N11-C12-C13-O14 62°; hydrogen bond N11-H···O1 2.13 Å | 5.05 |